Electron affinities of radicals, calculated (gas phase, 298.15 K, from a machine-learned potential, ±0.02 eV)

{"radical": "CN(C)[CH]S(=O)(=O)NCC(C)(C)C", "anion": "CN(C)[CH-]S(=O)(=O)NCC(C)(C)C", "electron_affinity_ev": 1.498}
{"radical": "CN(C)CNS(=O)(=O)[CH]N", "anion": "CN(C)CNS(=O)(=O)[CH-]N", "electron_affinity_ev": 1.590}
{"radical": "CN(C)[CH]S(=O)(=O)NCC1CC1", "anion": "CN(C)[CH-]S(=O)(=O)NCC1CC1", "electron_affinity_ev": 1.615}
{"radical": "CN(C)[CH]S(=O)(=O)NCCO", "anion": "CN(C)[CH-]S(=O)(=O)NCCO", "electron_affinity_ev": 1.761}
{"radical": "CN(C)[CH]S(=O)(=O)NCC=O", "anion": "CN(C)[CH-]S(=O)(=O)NCC=O", "electron_affinity_ev": 1.793}
{"radical": "CN(C)CNS(=O)(=O)[CH]C1CC1", "anion": "CN(C)CNS(=O)(=O)[CH-]C1CC1", "electron_affinity_ev": 2.002}
{"radical": "CN(C)CNS(=O)(=O)C[NH]", "anion": "CN(C)CNS(=O)(=O)C[NH-]", "electron_affinity_ev": 2.117}
{"radical": "[CH2]S(=O)(=O)NCN(C)C", "anion": "[CH2-]S(=O)(=O)NCN(C)C", "electron_affinity_ev": 2.200}
{"radical": "CN(C)CS(=O)(=O)N[CH]C(=O)O", "anion": "CN(C)CS(=O)(=O)N[CH-]C(=O)O", "electron_affinity_ev": 2.233}
{"radical": "CN(C)[CH]S(=O)(=O)NCC(=O)O", "anion": "CN(C)[CH-]S(=O)(=O)NCC(=O)O", "electron_affinity_ev": 2.242}
{"radical": "CN(C)CS(=O)(=O)N[CH]C=O", "anion": "CN(C)CS(=O)(=O)N[CH-]C=O", "electron_affinity_ev": 2.314}
{"radical": "CN(C)CNS(=O)(=O)[CH]Cl", "anion": "CN(C)CNS(=O)(=O)[CH-]Cl", "electron_affinity_ev": 2.342}
{"radical": "[CH2]S(=O)(=O)CS(=O)(=O)NCN(C)C", "anion": "[CH2-]S(=O)(=O)CS(=O)(=O)NCN(C)C", "electron_affinity_ev": 2.792}
{"radical": "CN(C)C[N]S(C)(=O)=O", "anion": "CN(C)C[N-]S(C)(=O)=O", "electron_affinity_ev": 3.023}
{"radical": "CN(C)CS(=O)(=O)[N]CC(C)(C)C", "anion": "CN(C)CS(=O)(=O)[N-]CC(C)(C)C", "electron_affinity_ev": 3.047}
{"radical": "CN(C)CS(=O)(=O)[N]CC1CC1", "anion": "CN(C)CS(=O)(=O)[N-]CC1CC1", "electron_affinity_ev": 3.048}
{"radical": "CN(C)C[N]S(=O)(=O)CC1CC1", "anion": "CN(C)C[N-]S(=O)(=O)CC1CC1", "electron_affinity_ev": 3.097}
{"radical": "CN(C)CNS(=O)(=O)[CH]C=O", "anion": "CN(C)CNS(=O)(=O)[CH-]C=O", "electron_affinity_ev": 3.154}
{"radical": "CN(C)C[N]S(=O)(=O)CCN", "anion": "CN(C)C[N-]S(=O)(=O)CCN", "electron_affinity_ev": 3.232}
{"radical": "CN(C)C[N]S(=O)(=O)CN", "anion": "CN(C)C[N-]S(=O)(=O)CN", "electron_affinity_ev": 3.258}
{"radical": "CN(C)CS(=O)(=O)[N]CCO", "anion": "CN(C)CS(=O)(=O)[N-]CCO", "electron_affinity_ev": 3.280}
{"radical": "CN(C)CNS(=O)(=O)[CH]S(C)(=O)=O", "anion": "CN(C)CNS(=O)(=O)[CH-]S(C)(=O)=O", "electron_affinity_ev": 3.356}
{"radical": "CN(C)CS(=O)(=O)[N]CC=O", "anion": "CN(C)CS(=O)(=O)[N-]CC=O", "electron_affinity_ev": 3.442}
{"radical": "CN(C)C[N]S(=O)(=O)CCl", "anion": "CN(C)C[N-]S(=O)(=O)CCl", "electron_affinity_ev": 3.473}
{"radical": "CN(C)C[N]S(=O)(=O)CC=O", "anion": "CN(C)C[N-]S(=O)(=O)CC=O", "electron_affinity_ev": 3.523}
{"radical": "CN(C)C[N]S(=O)(=O)CS(C)(=O)=O", "anion": "CN(C)C[N-]S(=O)(=O)CS(C)(=O)=O", "electron_affinity_ev": 3.775}
{"radical": "CN(C)CS(=O)(=O)[N]CC(=O)O", "anion": "CN(C)CS(=O)(=O)[N-]CC(=O)O", "electron_affinity_ev": 3.880}
{"radical": "CN(C)CS(=O)(=O)NCC([O])=O", "anion": "CN(C)CS(=O)(=O)NCC(=O)[O-]", "electron_affinity_ev": 4.232}